Calculated reaction energies (gas phase, 298.15 K, machine-learned potential, ±3 kJ/mol):

reaction: type | reaction enthalpy (kJ/mol) | ΔG (kJ/mol)
- COC(=O)CC(=O)NCC(C)(C)C + O -> CC(C)(C)CN + COC(=O)CC(=O)O: hydrolysis of the C(=O)-N bond | 43.3 | 35.6
- COC(=O)CC(=O)NCC(C)(C)C + C -> CCC(=O)NCC(C)(C)C + COC=O: exchange of groups with methane | 42.5 | 30.7
- COC(=O)CC(=O)NCC(C)(C)C + O -> CC(C)(C)CNC(=O)CC(=O)O + CO: hydrolysis of the C(=O)-O bond | 21.7 | 17.8
- COC(=O)CC(=O)NCC(C)(C)C + ClCl -> COC(=O)C(Cl)C(=O)NCC(C)(C)C + Cl: chlorination of a saturated carbon | -97.7 | -94.7
- COC(=O)CC(=O)NCC(C)(C)C + ClCl -> COC(=O)CC(=O)NCC(C)(C)CCl + Cl: chlorination of a saturated carbon | -116.6 | -113.5